# Deprotonation enthalpies (calculated, isolated molecules, 298.15 K, machine-learned potential, ±0.5 kcal/mol)

## CC#CCCC[N+](=O)[O-]

| ion formed | atom | deprotonation enthalpy (kcal/mol) |
| --- | --- | --- |
| CC#CCC[CH-][N+](=O)[O-] | C | 353.4 |

## CC(=O)CCCF

| ion formed | atom | deprotonation enthalpy (kcal/mol) |
| --- | --- | --- |
| CC(=O)[CH-]CCF | C | 360.8 |
| [CH2-]C(=O)CCCF | C | 363.5 |

## CC(=O)NCCCCN

| ion formed | atom | deprotonation enthalpy (kcal/mol) |
| --- | --- | --- |
| CC(=O)[N-]CCCCN | N | 355.9 |
| [CH2-]C(=O)NCCCCN | C | 373.9 |

## CC(=O)NCCCF

| ion formed | atom | deprotonation enthalpy (kcal/mol) |
| --- | --- | --- |
| CC(=O)[N-]CCCF | N | 355.4 |
| [CH2-]C(=O)NCCCF | C | 374.7 |

## CC(=O)OCCCC=O

| ion formed | atom | deprotonation enthalpy (kcal/mol) |
| --- | --- | --- |
| CC(=O)OCC[CH-]C=O | C | 357.3 |
| [CH2-]C(=O)OCCCC=O | C | 365.2 |

## CC(=O)OCCCCF

| ion formed | atom | deprotonation enthalpy (kcal/mol) |
| --- | --- | --- |
| [CH2-]C(=O)OCCCCF | C | 368.5 |